Calculated bonds broken and formed (gas phase, 298.15 K, bond dissociation enthalpies in kcal/mol, from a machine-learned potential, ±0.5 kcal/mol):

C=C(C)C=C(O)CC + O (water) -> CCC(O)=CO + C=CC (propene): ΔH 16.5 kcal/mol
  broken: C-C in C=C(C)C=C(O)CC 114.3, O-H in O (water) 118.6
  formed: C-O in CCC(O)=CO 108.8, C-H in C=CC (propene) 107.6

CC(=O)Nc1nc(C=O)cs1 + ClCl (chlorine) -> O=Cc1csc(NC(=O)CCl)n1 + Cl (hydrogen chloride): ΔH -25.6 kcal/mol
  broken: C-H in CC(=O)Nc1nc(C=O)cs1 97.9, Cl-Cl in ClCl (chlorine) 57.8
  formed: C-Cl in O=Cc1csc(NC(=O)CCl)n1 78.3, H-Cl in Cl (hydrogen chloride) 103.0